Bond dissociation enthalpy by substituent, calculated (gas phase, 298.15 K, ±0.5 kcal/mol)

| substituent | molecule | product | bond dissociation enthalpy (kcal/mol) |
| --- | --- | --- | --- |
| dimethylamino | CN(C)c1c[nH]c2cc(F)ccc12 | CN(C)c1[c][nH]c2cc(F)ccc12 + [H] | 109.9 |
| amino | Nc1c[nH]c2cc(F)ccc12 | Nc1[c][nH]c2cc(F)ccc12 + [H] | 110.7 |
| hydroxy | Oc1c[nH]c2cc(F)ccc12 | Oc1[c][nH]c2cc(F)ccc12 + [H] | 112.4 |
| methoxy | COc1c[nH]c2cc(F)ccc12 | COc1[c][nH]c2cc(F)ccc12 + [H] | 114.5 |
| acetamido | CC(=O)Nc1c[nH]c2cc(F)ccc12 | CC(=O)Nc1[c][nH]c2cc(F)ccc12 + [H] | 116.3 |
| methylthio | CSc1c[nH]c2cc(F)ccc12 | CSc1[c][nH]c2cc(F)ccc12 + [H] | 117.1 |
| carbamoyl | NC(=O)c1c[nH]c2cc(F)ccc12 | NC(=O)c1[c][nH]c2cc(F)ccc12 + [H] | 118.5 |
| mercapto | Fc1ccc2c(S)c[nH]c2c1 | Fc1ccc2c(S)[c][nH]c2c1 + [H] | 118.7 |
| tert-butyl | CC(C)(C)c1c[nH]c2cc(F)ccc12 | CC(C)(C)c1[c][nH]c2cc(F)ccc12 + [H] | 118.9 |
| acetyl | CC(=O)c1c[nH]c2cc(F)ccc12 | CC(=O)c1[c][nH]c2cc(F)ccc12 + [H] | 119.0 |
| ethyl | CCc1c[nH]c2cc(F)ccc12 | CCc1[c][nH]c2cc(F)ccc12 + [H] | 119.3 |
| aminomethyl | NCc1c[nH]c2cc(F)ccc12 | NCc1[c][nH]c2cc(F)ccc12 + [H] | 119.3 |
| isopropyl | CC(C)c1c[nH]c2cc(F)ccc12 | CC(C)c1[c][nH]c2cc(F)ccc12 + [H] | 119.3 |
| H | Fc1ccc2cc[nH]c2c1 | Fc1ccc2c[c][nH]c2c1 + [H] | 119.4 |
| methyl | Cc1c[nH]c2cc(F)ccc12 | Cc1[c][nH]c2cc(F)ccc12 + [H] | 119.4 |
| benzyl | Fc1ccc2c(Cc3ccccc3)c[nH]c2c1 | Fc1ccc2c(Cc3ccccc3)[c][nH]c2c1 + [H] | 119.4 |
| hydroxymethyl | OCc1c[nH]c2cc(F)ccc12 | OCc1[c][nH]c2cc(F)ccc12 + [H] | 119.4 |
| phenyl | Fc1ccc2c(-c3ccccc3)c[nH]c2c1 | Fc1ccc2c(-c3ccccc3)[c][nH]c2c1 + [H] | 119.4 |
| cyclopropyl | Fc1ccc2c(C3CC3)c[nH]c2c1 | Fc1ccc2c(C3CC3)[c][nH]c2c1 + [H] | 119.4 |
| vinyl | C=Cc1c[nH]c2cc(F)ccc12 | C=Cc1[c][nH]c2cc(F)ccc12 + [H] | 119.6 |
| formyl | O=Cc1c[nH]c2cc(F)ccc12 | O=Cc1[c][nH]c2cc(F)ccc12 + [H] | 119.7 |
| acetoxy | CC(=O)Oc1c[nH]c2cc(F)ccc12 | CC(=O)Oc1[c][nH]c2cc(F)ccc12 + [H] | 120.2 |
| ethynyl | C#Cc1c[nH]c2cc(F)ccc12 | C#Cc1[c][nH]c2cc(F)ccc12 + [H] | 120.4 |
| methoxycarbonyl | COC(=O)c1c[nH]c2cc(F)ccc12 | COC(=O)c1[c][nH]c2cc(F)ccc12 + [H] | 120.4 |
| carboxy | O=C(O)c1c[nH]c2cc(F)ccc12 | O=C(O)c1[c][nH]c2cc(F)ccc12 + [H] | 120.6 |
| cyano | N#Cc1c[nH]c2cc(F)ccc12 | N#Cc1[c][nH]c2cc(F)ccc12 + [H] | 120.9 |
| trifluoromethyl | Fc1ccc2c(C(F)(F)F)c[nH]c2c1 | Fc1ccc2c(C(F)(F)F)[c][nH]c2c1 + [H] | 121.0 |
| fluoro | Fc1ccc2c(F)c[nH]c2c1 | Fc1ccc2c(F)[c][nH]c2c1 + [H] | 121.1 |
| chloro | Fc1ccc2c(Cl)c[nH]c2c1 | Fc1ccc2c(Cl)[c][nH]c2c1 + [H] | 121.1 |
| methylsulfonyl | CS(=O)(=O)c1c[nH]c2cc(F)ccc12 | CS(=O)(=O)c1[c][nH]c2cc(F)ccc12 + [H] | 121.7 |
| nitro | O=[N+]([O-])c1c[nH]c2cc(F)ccc12 | O=[N+]([O-])c1[c][nH]c2cc(F)ccc12 + [H] | 122.2 |